Calculated conformers (isolated molecules, atoms numbered as in the SMILES, hydrogens last, ±0.4 kJ/mol)

CC(=O)C/C=C\C=C\S:

conformer	shape	relative energy (kJ/mol)
1	C1-C2-C4-C5 -68°; C2-C4-C5-C6 -74°; C5-C6-C7-C8 -179°; C7-C8-S9-H19 1°	0.0
2	C1-C2-C4-C5 -81°; C2-C4-C5-C6 107°; C5-C6-C7-C8 180°; C7-C8-S9-H19 -1°	1.2
3	C1-C2-C4-C5 -81°; C2-C4-C5-C6 106°; C5-C6-C7-C8 -180°; C7-C8-S9-H19 178°	2.0
4	C1-C2-C4-C5 -69°; C2-C4-C5-C6 -76°; C5-C6-C7-C8 -179°; C7-C8-S9-H19 -179°	3.1
5	C1-C2-C4-C5 -172°; C2-C4-C5-C6 156°; C5-C6-C7-C8 -179°; C7-C8-S9-H19 0°	3.2

C1CC([C@H]2O[C@@H]2[C@H]2CO2)C1:

conformer	shape	relative energy (kJ/mol)
1	C2-C3-C4-O5 -40°; O5-C6-C7-C8 111°	0.0
2	C2-C3-C4-O5 -169°; O5-C6-C7-C8 112°	3.3
3	C2-C3-C4-O5 72°; O5-C6-C7-C8 113°	4.7
4	C2-C3-C4-O5 -153°; O5-C6-C7-C8 111°	5.5

C1CC([C@H]2O[C@@H]2[C@@H]2CO2)C1:

conformer	shape	relative energy (kJ/mol)
1	C2-C3-C4-O5 -153°; O5-C6-C7-C8 23°	0.0
2	C2-C3-C4-O5 65°; O5-C6-C7-C8 -92°	2.3
3	C2-C3-C4-O5 85°; O5-C6-C7-C8 -94°	5.3
4	C2-C3-C4-O5 -27°; O5-C6-C7-C8 -93°	7.1
5	C2-C3-C4-O5 87°; O5-C6-C7-C8 -93°	7.7

C=C(/C=C/NC(C)=O)c1ccc(C#N)cc1:

conformer	shape	relative energy (kJ/mol)
1	C1-C2-C3-C4 180°; C3-C4-N5-C6 180°; C4-N5-C6-C7 -178°; C1-C2-C9-C10 -91°	0.0
2	C1-C2-C3-C4 -37°; C3-C4-N5-C6 177°; C4-N5-C6-C7 178°; C1-C2-C9-C10 -35°	2.3
3	C1-C2-C3-C4 -37°; C3-C4-N5-C6 177°; C4-N5-C6-C7 -179°; C1-C2-C9-C10 145°	2.4
4	C1-C2-C3-C4 -180°; C3-C4-N5-C6 -180°; C4-N5-C6-C7 0°; C1-C2-C9-C10 -90°	3.5
5	C1-C2-C3-C4 180°; C3-C4-N5-C6 -1°; C4-N5-C6-C7 179°; C1-C2-C9-C10 -90°	5.5

C=C(/C=C\NC(C)=O)c1ccc(C#N)cc1:

conformer	shape	relative energy (kJ/mol)
1	C1-C2-C3-C4 -46°; C3-C4-N5-C6 -177°; C4-N5-C6-C7 175°; C1-C2-C9-C10 145°	0.0
2	C1-C2-C3-C4 -46°; C3-C4-N5-C6 -178°; C4-N5-C6-C7 178°; C1-C2-C9-C10 147°	0.1
3	C1-C2-C3-C4 -178°; C3-C4-N5-C6 180°; C4-N5-C6-C7 -178°; C1-C2-C9-C10 -94°	0.9
4	C1-C2-C3-C4 -44°; C3-C4-N5-C6 -178°; C4-N5-C6-C7 -4°; C1-C2-C9-C10 -34°	7.1
5	C1-C2-C3-C4 -179°; C3-C4-N5-C6 -180°; C4-N5-C6-C7 -1°; C1-C2-C9-C10 -91°	11.3

C=C(OCC)n1nnnc1Cl:

conformer	shape	relative energy (kJ/mol)
1	C1-C2-O3-C4 6°; C2-O3-C4-C5 176°; C1-C2-N6-N7 53°	0.0
2	C1-C2-O3-C4 -8°; C2-O3-C4-C5 -77°; C1-C2-N6-N7 -55°	5.6
3	C1-C2-O3-C4 -1°; C2-O3-C4-C5 -80°; C1-C2-N6-N7 -1°	11.6
4	C1-C2-O3-C4 0°; C2-O3-C4-C5 179°; C1-C2-N6-N7 -179°	15.2